# Computed heats of reaction (gas phase, 298.15 K, ±3 kJ/mol)

| reaction | reaction enthalpy (kJ/mol) | ΔG (kJ/mol) |
| --- | --- | --- |
| COCOc1cccc([N+](=O)[O-])c1 + ClCl (chlorine) ⇌ O=[N+]([O-])c1cccc(OCOCCl)c1 + Cl (hydrogen chloride) | -129.6 | -125.2 |
| COc1cccc(OCC(=O)O)c1 + C (methane) ⇌ CC(=O)O (acetic acid) + COc1cccc(OC)c1 | 1.2 | -10.3 |
| COc1cccc(OCC(C)C)c1 + ClCl (chlorine) ⇌ COc1ccc(Cl)c(OCC(C)C)c1 + Cl (hydrogen chloride) | -116.1 | -113.9 |
| COc1cccc(OCC(N)=O)c1 + ClCl (chlorine) ⇌ NC(=O)COc1cccc(OCCl)c1 + Cl (hydrogen chloride) | -125.4 | -122.2 |
| COc1cccc(OCC=O)c1 + CO (methanol) ⇌ COc1cccc(OCC(O)OC)c1 | -56.1 | -2.0 |
| COc1cccc(OCCO)c1 ⇌ C=COc1cccc(OC)c1 + O (water) | 35.8 | -11.8 |
| COc1cccc(OCCc2ccccc2)c1 + ClCl (chlorine) ⇌ COc1ccc(Cl)c(OCCc2ccccc2)c1 + Cl (hydrogen chloride) | -116.3 | -112.0 |
| COc1cccc(OCF)c1 + ClCl (chlorine) ⇌ COc1cc(Cl)cc(OCF)c1 + Cl (hydrogen chloride) | -121.3 | -119.5 |
| COc1cccc(OCN)c1 + ClCl (chlorine) ⇌ COc1cc(Cl)cc(OCN)c1 + Cl (hydrogen chloride) | -123.4 | -121.4 |
| COc1cccc(OCNC(C)=O)c1 + ClCl (chlorine) ⇌ COc1cccc(OCNC(C)=O)c1Cl + Cl (hydrogen chloride) | -103.6 | -101.8 |
| COc1cccc(OCS)c1 + ClCl (chlorine) ⇌ COc1cc(OCS)ccc1Cl + Cl (hydrogen chloride) | -112.8 | -111.2 |
| COc1cccc(OCSC)c1 + OO (hydrogen peroxide) ⇌ COc1cccc(OCS(C)=O)c1 + O (water) | -211.6 | -203.6 |